Heats of reaction (computed, gas phase, 298.15 K, machine-learned potential, ±1 kcal/mol)

reaction: type | heat of reaction (kcal/mol) | ΔG (kcal/mol)
O=C(CC(O)(O)C1CC1)C1CCCC2CCCNC21 + hydrogen, [H][H] -> CCCC(O)(O)CC(=O)C1CCCC2CCCNC21: opening of the three-membered ring with hydrogen | -31.9 | -24.4
O=C(CC(O)(O)C1CC1)C1CCCC2CCCNC21 + methanol, CO -> COC(O)(CC(O)(O)C1CC1)C1CCCC2CCCNC21: addition of methanol to the carbonyl group | -1.7 | 11.5
O=C(CC(O)(O)C1CC1)C1CCCC2CCCNC21 + methylamine, CN -> CN=C(CC(O)(O)C1CC1)C1CCCC2CCCNC21 + water, O: imine formation with methylamine | 0.3 | 1.3
O=C(CC(O)(O)C1CC1)C1CCCC2CCCNC21 + methane, C -> CC(=O)C1CCCC2CCCNC21 + CC(O)(O)C1CC1: exchange of groups with methane | 9.6 | 5.8